Reaction enthalpies from bond strengths (computed, gas phase, 298.15 K, bond dissociation enthalpies in kJ/mol, machine-learned potential, ±2 kJ/mol):

CC(C)N1CC(S(C)(=O)=O)CC1=O + ClCl (chlorine) -> CC(C)Cl + CS(=O)(=O)C1CC(=O)N(Cl)C1: ΔH 19.5 kJ/mol
  broken: C-N in CC(C)N1CC(S(C)(=O)=O)CC1=O 399.1, Cl-Cl in ClCl (chlorine) 242.0
  formed: C-Cl in CC(C)Cl 356.8, N-Cl in CS(=O)(=O)C1CC(=O)N(Cl)C1 264.8

CC(CC=O)c1ccncc1 + [H][H] (hydrogen) -> O=CCCc1ccncc1 + C (methane): ΔH -49.2 kJ/mol
  broken: C-C in CC(CC=O)c1ccncc1 324.9, H-H in [H][H] (hydrogen) 435.4
  formed: C-H in O=CCCc1ccncc1 371.5, C-H in C (methane) 438.0